## Geometry, computed (gas phase, Å, at the energy minimum)

### CC(=O)C/C=C/OCB(O)O, C6H11BO4

22
CC(=O)C/C=C/OCB(O)O C6H11BO4
H 1.8573 -0.0492 -0.6152
H -0.4118 -0.4921 2.9151
C 0.1108 0.3401 0.4525
H -0.0651 0.3427 -2.9153
H 2.1946 2.5165 -0.7082
H -0.2376 1.6765 -4.0786
C -0.8561 -1.0492 2.0852
H -1.8426 -0.6138 1.8963
B -0.9792 -2.5855 2.4372
O 1.9292 2.5856 -3.1598
H -1.0348 1.7324 -2.4793
H 0.1021 -3.1140 0.9452
C 1.2317 2.0635 -0.9397
C 1.1108 0.6909 -0.3534
O -0.3750 -3.5269 1.6707
H -1.7217 -3.8920 3.6537
O -0.0349 -0.9289 0.9180
H 0.4446 2.7034 -0.5308
O -1.7075 -2.9413 3.5255
C -0.1444 1.4242 -3.0273
C 1.0878 2.0754 -2.4545
H -0.6581 1.0417 0.7629

Rotational constants (GHz): 3.633, 0.314, 0.308

### CC(=O)C/C=C\OCB(O)O, C6H11BO4

22
CC(=O)C/C=C\OCB(O)O C6H11BO4
H 1.5357 -2.8559 -0.7206
H -0.7104 3.7961 0.3593
B 2.2498 -1.4482 0.8556
O 0.5233 -1.0545 -0.9483
C -1.6852 -0.7273 -0.2427
H -0.5559 -2.4932 0.0867
H 2.4552 -1.5055 -1.3466
H 3.6021 -1.9090 2.1545
C -1.7233 0.6674 -0.7750
H -1.3262 3.3417 -1.2540
C -1.0138 1.6992 0.0844
O 3.3195 -2.1821 1.2791
C -1.3757 3.1343 -0.1852
H -2.7466 1.0044 -0.9431
H -1.2222 0.7208 -1.7475
H 0.9839 0.0123 1.3059
H -2.5558 -1.1359 0.2465
C -0.5946 -1.4890 -0.3214
O 1.7216 -0.5072 1.6618
H -2.4056 3.3082 0.1290
C 1.7112 -1.7823 -0.6000
O -0.1872 1.4058 0.9215

Rotational constants (GHz): 1.952, 0.621, 0.520

### CC(C)(C)[C@H]1CCC(=O)[C@@H](F)C1, C10H17FO

29
CC(C)(C)[C@H]1CCC(=O)[C@@H](F)C1 C10H17FO
O -3.7316 0.7383 -0.8770
H 2.1408 -1.0605 -0.8536
H 1.4582 -1.9560 0.5049
H -0.0015 -0.8733 -1.7778
H -1.5230 -0.4094 1.6293
C 1.2256 0.2115 0.6592
H 0.6599 -0.6649 2.5794
C -1.1538 -0.7688 0.6693
H 0.5231 0.7925 -1.9361
H 2.9917 1.4566 0.7148
H 1.4938 2.3616 0.4909
H -0.6465 -1.7175 0.8527
F -1.9951 -2.1088 -1.1113
C 2.0192 1.4439 0.2212
H -1.7020 1.6329 -2.1269
H 2.1239 0.3095 2.6229
H 2.1981 1.4564 -0.8531
C -1.6137 0.5535 -2.0061
H 2.9628 -1.0664 0.7037
C -0.1936 0.2660 0.0475
C 1.9833 -1.0427 0.2246
H -3.2140 -1.4333 0.3409
H 0.5479 1.0978 2.5252
C 1.1276 0.2371 2.1857
C -0.2280 0.1497 -1.4808
C -2.7016 0.1289 -1.0496
C -2.3485 -1.0896 -0.2200
H -1.8140 0.0952 -2.9761
H -0.5889 1.2600 0.2964

Rotational constants (GHz): 1.599, 0.597, 0.566

### CC(=O)Nc1cccc2cnnnc12, C9H8N4O

22
CC(=O)Nc1cccc2cnnnc12 C9H8N4O
C -1.2779 -1.9599 1.5713
N -2.4461 -0.3670 -2.0935
C -0.9611 -0.4660 -0.3270
H 3.1597 3.3753 -0.7642
N -1.3635 0.0416 -1.5263
N 0.9019 1.0092 -0.4977
N -3.2303 -1.3200 -1.5146
H 0.4303 1.2531 -1.3565
O 2.7173 1.4154 0.8185
H 1.6982 3.1055 -1.7439
H 0.2431 -1.8466 3.0525
H -3.5409 -2.5805 0.0492
C -2.8752 -1.8294 -0.3594
C -1.7090 -1.4464 0.3325
C 2.0818 1.6424 -0.1909
C 2.5348 2.6267 -1.2392
C -0.1108 -1.4710 2.1029
C 0.2479 0.0332 0.2397
H 3.1301 2.0995 -1.9840
H -1.8594 -2.7165 2.0787
H 1.5699 -0.1182 1.8987
C 0.6592 -0.4804 1.4531

Rotational constants (GHz): 1.336, 0.504, 0.367

### ClC1=NOCC1, C3H4ClNO

10
ClC1=NOCC1 C3H4ClNO
C -0.1601 0.3205 0.6699
N 0.8987 -1.1948 -0.7767
Cl 2.2673 -0.9048 1.4165
H -0.8057 -0.1469 1.4142
H -1.8612 0.3403 -0.7352
H 0.1740 1.2819 1.0496
H -0.4377 1.2789 -1.2561
O -0.2773 -0.7747 -1.4092
C 0.9797 -0.5941 0.3444
C -0.7776 0.3936 -0.7174

Rotational constants (GHz): 8.107, 2.006, 1.651

### CC(=O)[C@H]1CN(P(C)C)c2nc(Br)sc2[C@H]1C(=O)O, C11H14BrN2O3PS

33
CC(=O)[C@H]1CN(P(C)C)c2nc(Br)sc2[C@H]1C(=O)O C11H14BrN2O3PS
H 0.7117 -1.6991 1.9560
H -0.0345 -1.4337 -1.9687
H -0.0358 2.3036 -2.0234
Br -2.9977 2.4549 3.3446
N -1.9757 0.6992 1.4349
H 1.4059 0.4930 -2.5099
P -1.0701 -2.1679 0.3761
N -0.9468 -0.5928 -0.3098
H -2.9749 -3.2733 1.3241
C -0.3055 -0.4434 -1.6091
H -3.1554 -1.5059 1.4829
H 2.7603 -1.5792 -1.8398
O 1.5554 3.7721 -0.1174
C 0.4694 1.8806 -1.1461
H 1.6714 -2.2074 -0.6095
O 2.2909 0.5619 0.4248
H -0.8568 -1.1840 2.6189
C 1.9357 -0.0875 -0.5335
H -1.0104 -0.0077 -2.3238
H -0.4263 -2.9063 2.5651
C 0.9269 0.4701 -1.5289
C -0.4990 1.7787 -0.0089
H -3.4383 -2.3097 -0.0806
C -1.9840 1.9188 1.8682
H 3.2993 -1.6733 -0.1406
S -0.9870 3.0466 1.0522
H 3.2857 3.3252 -1.5205
C 1.5997 2.8501 -0.8854
C -1.1287 0.6162 0.3555
C -0.3450 -1.9521 2.0423
C 2.4585 -1.4740 -0.7975
C -2.8360 -2.3117 0.8267
O 2.6372 2.6379 -1.7188

Rotational constants (GHz): 0.338, 0.210, 0.145